## Calculated reaction energies (isolated molecules, 298.15 K, ±0.4 to 0.7 kcal/mol)

reaction: type; ΔH (kcal/mol); Gibbs energy of reaction (kcal/mol)
NC(=O)C1CCCC1Cl + hydrogen chloride, Cl ⇌ carbamoylcyclopentane, NC(=O)C1CCCC1 + chlorine, ClCl: reverse of the chlorination of a saturated carbon; 32.2; 30.9
CC(O)(Cl)C#N + hydrogen chloride, Cl ⇌ CC(O)C#N + chlorine, ClCl: reverse of the chlorination of a saturated carbon; 29.3; 28.5
N#CC(O)(CC(N)=O)C(=O)O ⇌ NC(=O)CC(=O)C(=O)O + hydrogen cyanide, C#N: reverse of the addition of hydrogen cyanide to the carbonyl group; 16.0; 3.7
NC(=O)C1CCN(S)C1 ⇌ N#CC1CCN(S)C1 + water, O: reverse of the addition of water to the C≡N bond; 19.3; 7.7
ethane, CC + COCNCC(C)C ⇌ COCNCC(C)(C)C + methane, C: reverse of the exchange of groups with methane; -5.2; -3.7
CC1CCC(C2CC=CCC2)CC1 ⇌ C=CC1CCC(C)CC1 + 1,3-butadiene, C=CC=C: reverse of the Diels-Alder reaction with 1,3-butadiene; 37.9; 22.9
CC(C)[SiH3] ⇌ silylcyclopropane, [SiH3]C1CC1 + hydrogen, [H][H]: reverse of the opening of the three-membered ring with hydrogen; 35.0; 27.2
COC(O)(CCN)C[N+](=O)[O-] ⇌ NCCC(=O)C[N+](=O)[O-] + methanol, CO: reverse of the addition of methanol to the carbonyl group; 15.2; 0.8
C=C(C)CPCC1CC=CCC1 ⇌ C=CCPCC(=C)C + 1,3-butadiene, C=CC=C: reverse of the Diels-Alder reaction with 1,3-butadiene; 38.2; 23.4
[N-]=[N+]=CCC(O)C=O ⇌ [N-]=[N+]=CC=CC=O + water, O: reverse of the addition of water to the C=C bond; 0.8; -9.9
C#CC(Cl)OC=O + hydrogen chloride, Cl ⇌ C#CCOC=O + chlorine, ClCl: reverse of the chlorination of a saturated carbon; 25.8; 25.2
NC1CN(Br)CC(Cl)O1 + hydrogen chloride, Cl ⇌ NC1CN(Br)CCO1 + chlorine, ClCl: reverse of the chlorination of a saturated carbon; 29.2; 28.6